A relaxed molecule: computed positions (Å); atoms in the order of the SMILES, hydrogens last

atom x y z
C1 2.480 1.954 0.552
C2 1.619 1.097 -0.029
C3 1.442 1.092 -1.485
C4 0.369 0.728 -2.226
N5 -0.894 0.373 -1.821
C6 -1.824 -0.064 -2.840
C7 -1.529 1.029 -0.693
C8 0.955 0.059 0.798
C9 0.753 -1.229 0.295
C10 0.159 -2.212 1.070
C11 -0.256 -1.915 2.369
C12 -0.884 -2.925 3.171
N13 -1.393 -3.741 3.817
C14 -0.068 -0.631 2.885
C15 0.530 0.342 2.101
H16 2.707 1.900 1.607
H17 2.993 2.703 -0.035
H18 2.300 1.415 -2.059
H19 0.510 0.685 -3.301
H20 -1.295 -0.617 -3.612
H21 -2.351 0.779 -3.301
H22 -2.565 -0.727 -2.396
H23 -0.833 1.715 -0.219
H24 -2.391 1.606 -1.044
H25 -1.871 0.309 0.050
H26 1.071 -1.455 -0.713
H27 0.012 -3.207 0.677
H28 -0.400 -0.403 3.888
H29 0.650 1.343 2.491

Bonds of each atom but hydrogen, with their lengths:
C1: C2 1.347, H16 1.080, H17 1.081
C2: C1 1.347, C3 1.467, C8 1.484
C3: C2 1.467, C4 1.354, H18 1.082
C4: C3 1.354, N5 1.373, H19 1.085
N5: C4 1.373, C6 1.447, C7 1.451
C6: N5 1.447, H20 1.087, H21 1.096, H22 1.089
C7: N5 1.451, H23 1.086, H24 1.095, H25 1.090
C8: C2 1.484, C9 1.397, C15 1.399
C9: C8 1.397, C10 1.386, H26 1.081
C10: C9 1.386, C11 1.396, H27 1.080
C11: C10 1.396, C12 1.434, C14 1.397
C12: C11 1.434, N13 1.159
N13: C12 1.159
C14: C11 1.397, C15 1.385, H28 1.081
C15: C8 1.399, C14 1.385, H29 1.081

Double bonds: C1=C2, C3=C4
Triple bond: C12#N13
Aromatic bonds: C8:C9, C8:C15, C9:C10, C10:C11, C11:C14, C14:C15

C3=C4 Z: C2 and N5 on the same side

SMILES: C=C(/C=C\N(C)C)c1ccc(C#N)cc1